**Computed geometry and vibrations (gas phase, Å, at the energy minimum)**

C#C[C@]1(S(C)(=O)=O)C[C@H](O)[C@H](CN[C@@H]2[C@@H](F)[C@H]2C(C)(C)C)N1, C15H25FN2O3S

Frequencies (harmonic, cm-1): 18, 25, 35, 60, 65, 70, 75, 113, 132, 139, 155, 179, 187, 199, 223, 234, 239, 246, 261, 282, 287, 292, 311, 331, 334, 349, 368, 385, 393, 402, 426, 443, 470, 486, 504, 519, 547, 555, 574, 603, 625, 658, 671, 698, 737, 753, 778, 801, 807, 852, 855, 879, 916, 950, 953, 959, 966, 970, 974, 979, 1014, 1022, 1034, 1037, 1048, 1064, 1080, 1093, 1107, 1116, 1122, 1136, 1164, 1180, 1194, 1216, 1237, 1245, 1249, 1253, 1261, 1288, 1300, 1324, 1329, 1333, 1342, 1361, 1365, 1373, 1386, 1399, 1401, 1405, 1432, 1432, 1452, 1462, 1469, 1479, 1480, 1488, 1490, 1496, 1504, 1512, 1514, 1522, 1528, 2177, 2994, 3021, 3026, 3035, 3053, 3064, 3068, 3083, 3087, 3096, 3100, 3101, 3106, 3112, 3116, 3132, 3153, 3162, 3170, 3174, 3190, 3460, 3501, 3532, 3765
Zero-point energy: 248.1 kcal/mol
Entropy at 298.15 K (vibrations below 60 cm^-1 counted as 60): 674.9 J/(mol K)
Rotational constants (GHz): 0.458, 0.154, 0.131

47
C#C[C@]1(S(C)(=O)=O)C[C@H](O)[C@H](CN[C@@H]2[C@@H](F)[C@H]2C(C)(C)C)N1 C15H25FN2O3S
H 2.797 0.799 1.351
H 3.237 -0.805 -0.832
C 2.106 0.866 -0.740
H 1.312 1.337 -1.304
C 2.314 3.556 1.976
C 1.438 2.513 1.281
C -3.157 -4.565 -1.231
H -2.043 -1.980 -3.056
O -4.593 -1.106 -0.687
N 2.277 -0.540 -1.009
C -0.061 -1.112 -0.587
H -0.490 -3.073 -0.244
H -4.290 -1.414 2.141
H -0.097 -0.090 -2.522
C 0.505 3.206 0.289
C -1.826 -1.366 -2.188
H 1.506 -1.220 0.868
H -0.397 -0.170 -0.151
H -2.408 -0.448 -2.254
C 1.384 -1.379 -0.210
H -0.200 2.501 -0.153
C 0.582 1.791 2.324
H 1.054 3.704 -0.508
H 1.209 1.308 3.076
H 1.697 4.268 2.525
C -2.711 -3.457 -1.073
H -0.050 1.032 1.860
C 3.274 1.749 -0.519
S -3.366 -1.118 0.053
H 4.271 1.328 -0.499
F 3.274 2.979 -1.120
H 2.993 3.080 2.686
C -0.335 -1.066 -2.094
O 0.371 -2.089 -2.777
H -2.637 -2.104 2.051
H -0.080 3.959 0.818
H -3.555 -5.537 -1.388
C 2.351 1.480 0.631
H 1.625 -2.421 -0.430
H 2.911 4.105 1.249
C -2.152 -2.130 -0.871
H -4.027 -2.983 1.323
O -2.718 0.127 0.364
C -3.598 -2.013 1.555
H 1.299 -1.827 -2.739
H -0.070 2.501 2.833
N -0.929 -2.176 -0.065

C#C[C@]1(S(C)(=O)=O)C[C@H](O)[C@H](CN[C@@H]2[C@@H](F)[C@@H]2C(C)(C)C)N1, C15H25FN2O3S

Frequencies (harmonic, cm-1): 18, 22, 29, 46, 54, 70, 96, 120, 135, 139, 147, 175, 191, 208, 230, 237, 241, 257, 272, 284, 292, 296, 307, 321, 346, 351, 354, 381, 394, 414, 424, 436, 460, 488, 501, 507, 538, 563, 595, 618, 655, 664, 673, 697, 715, 750, 779, 787, 840, 872, 897, 909, 917, 944, 952, 955, 960, 965, 971, 972, 990, 1018, 1041, 1049, 1057, 1076, 1090, 1102, 1117, 1128, 1144, 1155, 1165, 1173, 1194, 1197, 1220, 1236, 1250, 1258, 1261, 1293, 1309, 1313, 1333, 1347, 1348, 1360, 1363, 1376, 1386, 1394, 1399, 1402, 1427, 1455, 1456, 1462, 1467, 1480, 1485, 1487, 1490, 1499, 1501, 1509, 1511, 1518, 1530, 2173, 2980, 3023, 3026, 3038, 3050, 3065, 3070, 3085, 3088, 3100, 3101, 3102, 3105, 3108, 3125, 3138, 3138, 3140, 3166, 3188, 3191, 3457, 3495, 3530, 3613
Zero-point energy: 248.1 kcal/mol
Entropy at 298.15 K (vibrations below 60 cm^-1 counted as 60): 671.8 J/(mol K)
Rotational constants (GHz): 0.520, 0.134, 0.122

47
C#C[C@]1(S(C)(=O)=O)C[C@H](O)[C@H](CN[C@@H]2[C@@H](F)[C@@H]2C(C)(C)C)N1 C15H25FN2O3S
H -3.394 -0.422 0.342
C 1.326 -2.004 -0.064
H 5.033 -0.909 1.773
F -4.277 -1.100 -2.010
H -0.939 2.316 -0.121
O 3.128 -2.982 2.093
H -1.067 0.653 -3.481
C -3.036 -0.557 -1.804
S 3.072 -1.729 2.795
C -1.154 -1.870 0.601
C 0.273 -2.081 1.080
C -0.782 1.317 -2.665
H -2.179 3.475 -3.459
H 4.666 -0.072 3.320
H -3.663 3.197 -2.541
C -1.554 2.844 -0.850
H -3.175 2.054 -3.795
H -0.963 3.667 -1.255
H -0.945 0.131 0.661
C -2.952 0.867 -1.385
H -1.845 -1.988 1.445
C -2.806 2.707 -3.003
H 2.658 2.888 2.958
H -2.296 -0.970 -2.474
H 1.911 -2.918 -0.067
O 2.554 -1.693 4.134
C 2.007 -0.594 1.801
H 3.267 -0.970 0.045
H -3.928 1.281 -1.157
C 2.223 -0.811 0.305
H -2.413 3.268 -0.327
H 0.085 -1.208 -1.282
H 1.868 0.077 -0.218
N 0.634 -0.995 2.008
C 2.258 0.770 2.255
C 2.478 1.895 2.627
C -2.007 1.908 -1.971
C 4.691 -1.022 2.797
H -1.403 -2.628 -0.142
H -0.151 0.765 -1.972
H 0.443 -1.196 2.982
N -1.273 -0.549 -0.017
H 5.313 -1.743 3.324
H 0.344 -3.057 1.564
O 0.780 -1.882 -1.355
C -2.621 -0.252 -0.406
H -0.187 2.125 -3.091

C#C[C@]1(S(N)(=O)=O)C[C@H]2CCC[C@H]21, C9H13NO2S

Frequencies (harmonic, cm-1): 64, 85, 125, 135, 152, 213, 248, 267, 306, 331, 356, 393, 410, 448, 466, 507, 546, 569, 590, 636, 642, 669, 677, 754, 840, 848, 862, 871, 885, 902, 936, 970, 996, 1013, 1049, 1074, 1086, 1094, 1121, 1181, 1189, 1197, 1215, 1229, 1260, 1276, 1287, 1325, 1328, 1342, 1361, 1363, 1415, 1480, 1490, 1500, 1521, 1592, 2166, 3039, 3050, 3070, 3078, 3091, 3106, 3118, 3121, 3126, 3146, 3457, 3533, 3651
Zero-point energy: 133.6 kcal/mol
Entropy at 298.15 K (vibrations below 60 cm^-1 counted as 60): 452.3 J/(mol K)
Rotational constants (GHz): 1.141, 0.686, 0.548

26
C#C[C@]1(S(N)(=O)=O)C[C@H]2CCC[C@H]21 C9H13NO2S
H 0.799 2.196 2.216
H -0.007 2.081 -1.119
C -0.100 -0.141 -0.870
C 1.226 1.001 0.437
H 2.143 1.066 2.380
C 0.594 -1.112 1.532
H 1.812 -1.082 -0.286
H -2.198 -0.688 -2.878
C 1.005 -0.522 0.176
H 0.332 -0.140 3.477
H -0.191 -1.862 1.461
N -2.598 -0.493 -1.971
S -1.669 -1.012 -0.733
H -0.914 1.521 0.313
C 0.216 0.081 2.418
H 1.477 -1.604 1.943
C 0.382 -0.272 -2.234
H -0.825 0.351 2.249
H -2.905 0.463 -1.861
C 1.150 1.200 1.945
H 1.154 -0.459 -4.359
O -2.314 -0.561 0.459
C 0.786 -0.364 -3.367
O -1.401 -2.392 -0.961
H 2.115 1.424 -0.025
C -0.070 1.321 -0.345

C#C[C@]1(S(N)(=O)=O)C[C@H]2CCC[C@@H]21, C9H13NO2S

Frequencies (harmonic, cm-1): 49, 88, 114, 123, 130, 148, 252, 264, 288, 298, 330, 397, 412, 441, 470, 498, 528, 567, 591, 624, 643, 660, 671, 741, 784, 827, 863, 874, 903, 917, 948, 970, 991, 1027, 1043, 1076, 1088, 1129, 1155, 1188, 1203, 1206, 1235, 1241, 1248, 1266, 1287, 1305, 1322, 1328, 1412, 1422, 1426, 1488, 1492, 1506, 1518, 1592, 2169, 3020, 3049, 3058, 3061, 3073, 3086, 3104, 3115, 3130, 3165, 3459, 3532, 3650
Zero-point energy: 133.4 kcal/mol
Entropy at 298.15 K (vibrations below 60 cm^-1 counted as 60): 461.2 J/(mol K)
Rotational constants (GHz): 1.232, 0.547, 0.501

26
C#C[C@]1(S(N)(=O)=O)C[C@H]2CCC[C@@H]21 C9H13NO2S
H -0.439 -1.046 0.948
H -2.565 -1.296 -1.494
H -0.796 1.062 2.014
H -2.754 0.174 -2.306
H 3.160 -1.491 0.174
O -3.203 1.718 -0.177
S -2.566 0.447 -0.101
H 2.869 -0.019 2.017
H 2.091 -2.562 1.055
C 1.028 0.475 0.903
C -0.150 1.983 -2.406
N -2.942 -0.360 -1.470
H 1.501 -0.925 -1.406
C -0.204 1.379 1.158
C 1.931 -0.456 1.684
O -2.810 -0.453 0.979
C 0.116 -0.492 0.186
C 1.075 -1.413 -0.529
H 0.663 -2.374 -0.832
H 1.629 0.980 0.140
C 2.162 -1.576 0.601
C -0.440 1.431 -1.374
H 0.105 2.493 -3.302
C -0.793 0.730 -0.155
H 1.413 -0.866 2.551
H -0.081 2.457 1.143

C#C[C@]1(S(N)(=O)=O)C[C@@H]2CCC[C@@H]21, C9H13NO2S

Frequencies (harmonic, cm-1): 63, 68, 119, 125, 152, 200, 204, 258, 294, 316, 348, 386, 413, 449, 490, 510, 547, 562, 590, 624, 646, 656, 663, 763, 818, 846, 869, 878, 895, 908, 935, 971, 987, 1025, 1053, 1071, 1086, 1096, 1123, 1173, 1180, 1194, 1210, 1244, 1266, 1276, 1290, 1322, 1324, 1340, 1358, 1360, 1403, 1475, 1485, 1494, 1514, 1586, 2170, 3041, 3046, 3051, 3078, 3093, 3106, 3112, 3114, 3124, 3145, 3460, 3542, 3658
Zero-point energy: 133.3 kcal/mol
Entropy at 298.15 K (vibrations below 60 cm^-1 counted as 60): 458.4 J/(mol K)
Rotational constants (GHz): 1.280, 0.608, 0.522

26
C#C[C@]1(S(N)(=O)=O)C[C@@H]2CCC[C@@H]21 C9H13NO2S
H 2.944 0.547 1.856
H 0.970 -0.054 -1.805
H 1.194 0.581 2.014
S -1.698 -0.001 -1.749
H 0.913 -2.267 -0.569
H 1.559 1.917 -0.007
C 0.835 -1.375 0.046
H -1.348 -1.837 0.283
C -0.599 -1.096 0.550
O -1.451 -1.305 -2.281
C 1.857 0.869 -0.024
C 2.014 0.256 1.371
C 1.922 -1.250 1.108
O -1.545 1.165 -2.557
C -1.011 1.431 0.371
H -3.726 -0.829 -1.456
C -0.659 0.199 -0.304
H -1.531 3.347 1.467
H -3.690 0.838 -1.203
H 1.697 -1.831 2.003
C 0.836 -0.020 -0.727
N -3.205 -0.041 -1.100
C -1.287 2.448 0.957
H -0.663 -0.880 1.615
H 2.802 0.797 -0.565
H 2.871 -1.610 0.706

C#C[C@]1(S(N)(=O)=O)N[C@@H](NC)C[C@H]2CNN[C@H]21, C9H17N5O2S

Frequencies (harmonic, cm-1): 70, 73, 78, 102, 113, 136, 144, 163, 204, 224, 231, 259, 271, 298, 303, 333, 388, 402, 412, 440, 446, 466, 499, 520, 559, 596, 622, 662, 669, 698, 729, 736, 740, 838, 847, 855, 884, 895, 912, 960, 961, 970, 987, 1030, 1044, 1062, 1070, 1100, 1122, 1133, 1149, 1171, 1178, 1179, 1207, 1210, 1216, 1230, 1251, 1277, 1320, 1326, 1342, 1366, 1382, 1389, 1414, 1424, 1442, 1452, 1476, 1491, 1498, 1508, 1511, 1527, 1534, 1618, 2164, 2987, 3001, 3042, 3044, 3075, 3082, 3091, 3094, 3099, 3134, 3458, 3467, 3470, 3493, 3541, 3564, 3610
Zero-point energy: 178.4 kcal/mol
Entropy at 298.15 K (vibrations below 60 cm^-1 counted as 60): 534.4 J/(mol K)
Rotational constants (GHz): 0.558, 0.402, 0.338

34
C#C[C@]1(S(N)(=O)=O)N[C@@H](NC)C[C@H]2CNN[C@H]21 C9H17N5O2S
H 1.459 -3.046 -2.864
H 1.256 2.111 0.345
H 0.050 -2.306 -2.117
C 0.460 1.647 -0.236
H -2.461 -2.104 0.587
H -0.395 3.626 -0.488
H 2.240 -0.474 0.258
H -2.398 2.718 -0.744
N 0.250 -1.190 0.322
C 1.717 0.307 3.135
H -0.898 1.773 1.454
H 1.077 -1.351 -3.196
N 1.876 -1.810 -1.247
H 0.515 -2.058 0.778
S -1.547 -1.024 2.279
N -2.731 -1.368 1.225
C -0.630 1.064 0.670
O -2.039 -0.026 3.167
N -1.720 2.067 -1.112
C -0.360 2.671 -1.014
C -0.185 -0.241 1.335
N -1.776 0.917 -0.236
C 0.847 0.069 2.336
H 1.896 0.963 -1.694
C 1.024 0.569 -1.168
H -1.579 0.117 -0.830
H 2.469 0.510 3.857
C 1.078 -2.127 -2.424
H 2.843 -1.665 -1.498
H 0.279 0.327 -1.928
H 0.044 2.840 -2.012
C 1.416 -0.707 -0.430
H -3.050 -0.529 0.749
O -1.028 -2.271 2.738